**Reaction enthalpies from bond strengths, calculated (gas phase, 298.15 K, bond dissociation enthalpies in kJ/mol, from a machine-learned potential, ±2 kJ/mol)**

CC(C)CC(=O)NCF + hydrogen ([H][H]) -> CC(C)CC=O + NCF: ΔH 24 kJ/mol
  broken: C-N in CC(C)CC(=O)NCF 396, H-H in hydrogen ([H][H]) 435
  formed: C-H in CC(C)CC=O 372, N-H in NCF 435

CCN=CCC(=O)O + hydrogen ([H][H]) -> ethane (CC) + N=CCC(=O)O: ΔH -47 kJ/mol
  broken: C-N in CCN=CCC(=O)O 324, H-H in hydrogen ([H][H]) 435
  formed: C-H in ethane (CC) 423, N-H in N=CCC(=O)O 383

COC(Br)NC(=O)c1ccccc1 + methane (C) -> CC(Br)NC(=O)c1ccccc1 + methanol (CO): ΔH -3 kJ/mol
  broken: C-O in COC(Br)NC(=O)c1ccccc1 362, C-H in methane (C) 438
  formed: C-C in CC(Br)NC(=O)c1ccccc1 365, O-H in methanol (CO) 438